Conformers, computed (gas phase, atoms numbered as in the SMILES, hydrogens last, ±0.4 kJ/mol)

**COC(=O)CC(=O)CF**

conformer: shape | energy above the lowest (kJ/mol)
1: C1-O2-C3-O4 0°; O2-C3-C5-C6 -173°; C3-C5-C6-O7 -117°; C5-C6-C8-F9 16° | 0.00
2: C1-O2-C3-O4 2°; O2-C3-C5-C6 22°; C3-C5-C6-O7 -121°; C5-C6-C8-F9 4° | 2.98
3: C1-O2-C3-O4 -4°; O2-C3-C5-C6 -84°; C3-C5-C6-O7 1°; C5-C6-C8-F9 -3° | 3.85
4: C1-O2-C3-O4 0°; O2-C3-C5-C6 -135°; C3-C5-C6-O7 103°; C5-C6-C8-F9 180° | 9.94
5: C1-O2-C3-O4 1°; O2-C3-C5-C6 -146°; C3-C5-C6-O7 105°; C5-C6-C8-F9 -179° | 10.10

**COC(=O)CC(=O)CN(C)C**

1: C1-O2-C3-O4 -3°; O2-C3-C5-C6 -144°; C3-C5-C6-O7 -146°; C5-C6-C8-N9 34°; C6-C8-N9-C10 78° | 0.00
2: C1-O2-C3-O4 3°; O2-C3-C5-C6 38°; C3-C5-C6-O7 -143°; C5-C6-C8-N9 25°; C6-C8-N9-C10 79° | 4.97
3: C1-O2-C3-O4 -4°; O2-C3-C5-C6 -84°; C3-C5-C6-O7 5°; C5-C6-C8-N9 -42°; C6-C8-N9-C10 -72° | 6.95
4: C1-O2-C3-O4 -2°; O2-C3-C5-C6 -143°; C3-C5-C6-O7 -107°; C5-C6-C8-N9 -46°; C6-C8-N9-C10 154° | 7.04

**COC(=O)CC(=O)COP(=O)(O)O**

1: C1-O2-C3-O4 -4°; O2-C3-C5-C6 -152°; C3-C5-C6-O7 -127°; C5-C6-C8-O9 1°; C6-C8-O9-P10 -128°; hydrogen bond O13-H···O4 1.84 Å | 0.00
2: C1-O2-C3-O4 2°; O2-C3-C5-C6 52°; C3-C5-C6-O7 -122°; C5-C6-C8-O9 -21°; C6-C8-O9-P10 112°; hydrogen bond O12-H···O4 1.76 Å | 5.64
3: C1-O2-C3-O4 0°; O2-C3-C5-C6 162°; C3-C5-C6-O7 -106°; C5-C6-C8-O9 -177°; C6-C8-O9-P10 -71°; hydrogen bond O12-H···O7 1.96 Å | 6.30
4: C1-O2-C3-O4 -3°; O2-C3-C5-C6 160°; C3-C5-C6-O7 -88°; C5-C6-C8-O9 -75°; C6-C8-O9-P10 93°; hydrogen bond O13-H···O4 1.86 Å | 14.62